Enthalpies of homolysis of C#CCCPC#C, computed (isolated molecules, 298.15 K, ±0.4 kcal/mol)

bond: radicals formed | enthalpy of homolysis (kcal/mol)
C-H: [C]#CCCPC#C + [H] | 133.3
C-H: [C]#CPCCC#C + [H] | 127.1
C-C: [C]#C + C#CPC[CH2] | 123.6
C-P: C#CCC[PH] + [C]#C | 110.6
C-H: C#CC[CH]PC#C + [H] | 98.6
C-H: C#C[CH]CPC#C + [H] | 87.9
P-H: C#CCC[P]C#C + [H] | 77.3
C-C: C#C[CH2] + C#CP[CH2] | 75.7
C-P: C#CC[CH2] + C#C[PH] | 69.1